Computed isomers (isolated molecules, 298.15 K, from a machine-learned potential, ±0.2 kcal/mol)

C4H5NO3

isomer: ΔH relative to the lowest isomer listed (kcal/mol)
N#CC[C@@H](O)C(=O)O: 0.0
N#C[C@@H](O)CC(=O)O: 1.5
C[C@@](O)(C#N)C(=O)O: 3.0
N#CC(O)(O)CC=O: 19.9
N#C[C@@H](O)C(=O)CO: 25.8

C14H14N2

C=CC(C=C)N/C=C\c1ccc(C#N)cc1: 0.6
C=CC(C=C)N/C=C/c1ccc(C#N)cc1: 0.0

C7H12N2O2

CC(=O)N/C=C/C(=O)CCN: 5.4
CC(=O)N/C=C\C(=O)CCN: 0.0

C8H15ClN2

Cl[C@@H]1CC[C@H]2CNCC[C@H]2N1: 2.3
Cl[C@@H]1CC[C@@H]2CNCC[C@H]2N1: 0.0
Cl[C@@H]1CC[C@H]2CNCC[C@@H]2N1: 5.2
Cl[C@@H]1CC[C@@H]2CNCC[C@@H]2N1: 3.8